Bonds broken and formed (calculated, isolated molecules, 298.15 K, bond dissociation enthalpies in kJ/mol, machine-learned potential, ±1.9 kJ/mol)

C=Cc1cscc1C + [H][H] (hydrogen) → C=Cc1ccsc1 + C (methane): ΔH -48 kJ/mol
  broken: C-C in C=Cc1cscc1C 437, H-H in [H][H] (hydrogen) 435
  formed: C-H in C=Cc1ccsc1 482, C-H in C (methane) 438